**Bonds broken and formed (calculated, isolated molecules, 298.15 K, bond dissociation enthalpies in kJ/mol, ±2 kJ/mol)**

C#CC(CS)CCC=C + O → C#CC(CS)CCO + C=C: ΔH 61.2 kJ/mol
  broken: C-C in C#CC(CS)CCC=C 422.0, O-H in O 496.4
  formed: C-O in C#CC(CS)CCO 395.1, C-H in C=C 462.1

C#Cc1ccon1 + ClCl → Cl + C#Cc1cc(Cl)on1: ΔH -107.0 kJ/mol
  broken: H-C in C#Cc1ccon1 497.4, Cl-Cl in ClCl 242.0
  formed: H-Cl in Cl 431.1, C-Cl in C#Cc1cc(Cl)on1 415.3